## Bond dissociation enthalpies, computed (isolated molecules, 298.15 K, some bonds left out, machine-learned potential, ±0.5 kcal/mol)

### Cc1sccc1C=NO

| bond | radicals formed | bond dissociation enthalpy (kcal/mol) |
| --- | --- | --- |
| C-C | [CH3] + ON=Cc1[c]scc1 | 108.6 |
| C-C | Cc1[c]ccs1 + [CH]=NO | 114.9 |
| N-O | Cc1sccc1C=[N] + [OH] | 62.2 |
| C-H | [CH2]c1sccc1C=NO + [H] | 85.4 |
| C-H | Cc1s[c]cc1C=NO + [H] | 117.8 |
| C-H | Cc1sc[c]c1C=NO + [H] | 115.6 |
| O-H | Cc1sccc1C=N[O] + [H] | 83.5 |

### C#CC(C)OO

| bond | radicals formed | bond dissociation enthalpy (kcal/mol) |
| --- | --- | --- |
| C-O | C#C[CH]C + [O]O | 58.5 |
| O-O | C#CC(C)[O] + [OH] | 46.8 |
| C-H | [C]#CC(C)OO + [H] | 133.3 |
| C-H | C#CC([CH2])OO + [H] | 103.8 |
| O-H | C#CC(C)O[O] + [H] | 87.0 |

### C=CCCC=CC(F)F

| bond | radicals formed | bond dissociation enthalpy (kcal/mol) |
| --- | --- | --- |
| C-C | [CH]=C + [CH2]CC=CC(F)F | 100.6 |
| C-C | [CH2]C=C + [CH2]C=CC(F)F | 60.9 |
| C-C | [CH2]CC=C + [CH]=CC(F)F | 102.4 |
| C-C | [CH]=CCCC=C + F[CH]F | 105.6 |
| C-F | C=CCCC=C[CH]F + [F] | 106.0 |
| C-H | [CH]=CCCC=CC(F)F + [H] | 111.3 |
| C-H | C=[C]CCC=CC(F)F + [H] | 108.1 |
| C-H | C=C[CH]CC=CC(F)F + [H] | 85.8 |
| C-H | C=CC[CH]C=CC(F)F + [H] | 86.0 |
| C-H | C=CCC[C]=CC(F)F + [H] | 108.3 |
| C-H | C=CCCC=[C]C(F)F + [H] | 112.3 |
| C-H | C=CCCC=C[C](F)F + [H] | 91.6 |

### COC(=O)c1ncns1

| bond | radicals formed | bond dissociation enthalpy (kcal/mol) |
| --- | --- | --- |
| C-O | [CH3] + [O]C(=O)c1ncns1 | 90.4 |
| C-O | C[O] + O=[C]c1ncns1 | 101.1 |
| C-C | CO[C]=O + [c]1ncns1 | 103.5 |
| C-H | [CH2]OC(=O)c1ncns1 + [H] | 99.7 |
| C-H | COC(=O)c1n[c]ns1 + [H] | 114.2 |

### CC(=O)C(C)(O)C#N

| bond | radicals formed | bond dissociation enthalpy (kcal/mol) |
| --- | --- | --- |
| C-C | [CH3] + CC(O)([C]=O)C#N | 89.5 |
| C-C | C[C]=O + C[C](O)C#N | 69.8 |
| C-C | CC(=O)[C](O)C#N + [CH3] | 68.7 |
| C-O | C[C](C#N)C(C)=O + [OH] | 80.6 |
| C-C | C[C](O)C(C)=O + [C]#N | 95.0 |
| C-H | [CH2]C(=O)C(C)(O)C#N + [H] | 96.3 |
| C-H | [CH2]C(O)(C#N)C(C)=O + [H] | 103.4 |
| O-H | CC(=O)C(C)([O])C#N + [H] | 107.9 |

### Fc1ncccc1Cl

| bond | radicals formed | bond dissociation enthalpy (kcal/mol) |
| --- | --- | --- |
| C-F | [F] + Clc1[c]nccc1 | 125.1 |
| C-Cl | Fc1[c]cccn1 + [Cl] | 95.8 |
| C-H | Fc1n[c]ccc1Cl + [H] | 109.6 |
| C-H | Fc1nc[c]cc1Cl + [H] | 114.7 |
| C-H | Fc1ncc[c]c1Cl + [H] | 114.6 |

### O=C=C[N+](=O)[O-]

| bond | radicals formed | bond dissociation enthalpy (kcal/mol) |
| --- | --- | --- |
| C-H | O=C=[C][N+](=O)[O-] + [H] | 110.6 |
| C-N | [CH]=C=O + O=[N+][O-] | 58.8 |

### CSCC=NCN

| bond | radicals formed | bond dissociation enthalpy (kcal/mol) |
| --- | --- | --- |
| C-S | [CH3] + NCN=CC[S] | 74.9 |
| C-S | C[S] + [CH2]C=NCN | 62.9 |
| C-C | [CH2]SC + [CH]=NCN | 83.2 |
| C-N | CSCC=[N] + [CH2]N | 71.1 |
| C-N | [CH2]N=CCSC + [NH2] | 76.6 |
| C-H | [CH2]SCC=NCN + [H] | 94.2 |
| C-H | CS[CH]C=NCN + [H] | 84.0 |
| C-H | CSC[C]=NCN + [H] | 98.0 |
| C-H | CSCC=N[CH]N + [H] | 77.7 |
| N-H | CSCC=NC[NH] + [H] | 101.3 |